# Electron affinities of radicals, calculated (isolated molecules, 298.15 K, ±1.9 kJ/mol)

radical                           anion                              electron affinity (kJ/mol)
N#C[C](O)CC1CC1                   N#C[C-](O)CC1CC1                   102.5
N#CC([O])CC1CC1                   N#CC([O-])CC1CC1                   276.2
N#C[C](O)CC1CO1                   N#C[C-](O)CC1CO1                   112.9
N#CC([O])CC1CO1                   N#CC([O-])CC1CO1                   296.3
N#CC([O])C[N+](=O)[O-]            N#CC([O-])C[N+](=O)[O-]            348.4
N#C[C](O)Cc1ccc([N+](=O)[O-])cc1  N#C[C-](O)Cc1ccc([N+](=O)[O-])cc1  167.9
N#CC([O])Cc1ccc([N+](=O)[O-])cc1  N#CC([O-])Cc1ccc([N+](=O)[O-])cc1  335.2
N#C[CH]C(C#N)COc1ccccc1           N#C[CH-]C(C#N)COc1ccccc1           231.0
N#CC[C](C#N)COc1ccccc1            N#CC[C-](C#N)COc1ccccc1            242.0
N#C[CH]C(C#N)c1ccc(C(F)(F)F)cc1   N#C[CH-]C(C#N)c1ccc(C(F)(F)F)cc1   242.0
N#CC[C](C#N)c1ccc(C(F)(F)F)cc1    N#CC[C-](C#N)c1ccc(C(F)(F)F)cc1    277.4
N#C[CH]C(C#N)c1ccco1              N#C[CH-]C(C#N)c1ccco1              218.1
N#CC[C](C#N)c1ccco1               N#CC[C-](C#N)c1ccco1               212.9
N#C[CH]C(O)C#N                    N#C[CH-]C(O)C#N                    262.5
N#CC[C](O)C#N                     N#CC[C-](O)C#N                     174.0
N#CCC([O])C#N                     N#CCC([O-])C#N                     344.5
N#C[CH]CC(F)(F)F                  N#C[CH-]CC(F)(F)F                  188.6
N#C[CH]CC1CO1                     N#C[CH-]CC1CO1                     160.3
N#C[CH]C[SiH3]                    N#C[CH-]C[SiH3]                    145.5
N#C[CH]Cc1ccc(C#N)cc1             N#C[CH-]Cc1ccc(C#N)cc1             192.8